Electron affinities of radicals (calculated, gas phase, 298.15 K, ±0.6 kcal/mol):

radical: anion | electron affinity (kcal/mol)
[CH2]C(=O)Nc1cc(C(C)(C)C)ccn1: [CH2-]C(=O)Nc1cc(C(C)(C)C)ccn1 | 46.6
[CH2]C(=O)Nc1cc(-c2ccccc2)ccn1: [CH2-]C(=O)Nc1cc(-c2ccccc2)ccn1 | 48.2
[CH2]C(=O)Nc1cc(C(=O)O)ccn1: [CH2-]C(=O)Nc1cc(C(=O)O)ccn1 | 51.7
[CH2]C(=O)Nc1cc(C(C)=O)ccn1: [CH2-]C(=O)Nc1cc(C(C)=O)ccn1 | 52.5
[CH2]C(=O)c1ccnc(NC(C)=O)c1: [CH2-]C(=O)c1ccnc(NC(C)=O)c1 | 55.6
C=Cc1ccnc([S])c1: C=Cc1ccnc([S-])c1 | 61.8
CC(=O)[N]c1cc(C(C)(C)C)ccn1: CC(=O)[N-]c1cc(C(C)(C)C)ccn1 | 66.8
CC(=O)[N]c1cc(-c2ccccc2)ccn1: CC(=O)[N-]c1cc(-c2ccccc2)ccn1 | 67.0
CC(=O)[N]c1cc(C(C)=O)ccn1: CC(=O)[N-]c1cc(C(C)=O)ccn1 | 74.2
CC(=O)[N]c1cc(C(=O)O)ccn1: CC(=O)[N-]c1cc(C(=O)O)ccn1 | 75.1
CC(=O)Nc1cc(C([O])=O)ccn1: CC(=O)Nc1cc(C(=O)[O-])ccn1 | 91.7